Bond dissociation enthalpies (computed, gas phase, 298.15 K, from a machine-learned potential, ±0.4 kcal/mol)

**NCOS(=O)(=O)O**

bond: radicals formed | bond dissociation enthalpy (kcal/mol)
C-N: [NH2] + [CH2]OS(=O)(=O)O | 95.4
C-O: [CH2]N + [O]S(=O)(=O)O | 90.7
O-S: NC[O] + O=[S](=O)O | 86.4
O-S: NCO[S](=O)=O + [OH] | 94.6
N-H: [NH]COS(=O)(=O)O + [H] | 103.1
C-H: N[CH]OS(=O)(=O)O + [H] | 98.7
O-H: NCOS([O])(=O)=O + [H] | 109.8

**O=CCOS(=O)(=O)O**

C-C: [CH]=O + [CH2]OS(=O)(=O)O | 85.6
C-O: [CH2]C=O + [O]S(=O)(=O)O | 83.3
O-S: [O]CC=O + O=[S](=O)O | 86.9
O-S: O=CCO[S](=O)=O + [OH] | 95.8
C-H: O=[C]COS(=O)(=O)O + [H] | 92.4
C-H: O=C[CH]OS(=O)(=O)O + [H] | 88.7
O-H: [O]S(=O)(=O)OCC=O + [H] | 113.8

**O=S(=O)(O)OCBr**

O-S: O=[S](=O)OCBr + [OH] | 90.8
O-S: O=[S](=O)O + [O]CBr | 77.5
C-O: [O]S(=O)(=O)O + [CH2]Br | 84.2
C-Br: [CH2]OS(=O)(=O)O + [Br] | 66.9
O-H: [O]S(=O)(=O)OCBr + [H] | 109.0
C-H: O=S(=O)(O)O[CH]Br + [H] | 98.4

**O=S(=O)(O)OCC1CC1**

O-S: O=[S](=O)OCC1CC1 + [OH] | 92.3
O-S: O=[S](=O)O + [O]CC1CC1 | 84.9
C-O: [O]S(=O)(=O)O + [CH2]C1CC1 | 88.5
C-C: [CH2]OS(=O)(=O)O + [CH]1CC1 | 101.7
O-H: [O]S(=O)(=O)OCC1CC1 + [H] | 108.7
C-H: O=S(=O)(O)O[CH]C1CC1 + [H] | 98.3
C-H: O=S(=O)(O)OC[C]1CC1 + [H] | 108.0
C-H: O=S(=O)(O)OCC1[CH]C1 + [H] | 109.2